Computed bonds broken and formed (gas phase, 298.15 K, bond dissociation enthalpies in kJ/mol, ±2 kJ/mol)

acetic acid, CC(=O)O + chloromethane, CCl → methanol, CO + acetyl chloride, CC(=O)Cl; broken O-C in acetic acid, CC(=O)O 457.5, C-Cl in chloromethane, CCl 349.7; formed O-C in methanol, CO 384.1, C-Cl in acetyl chloride, CC(=O)Cl 352.4; ΔH 807.2 - 736.5 = 70.7 kJ/mol

CC(=O)OC(=O)CC#N + hydrogen fluoride, F → N#CCF + CC(=O)OC=O; broken C-C in CC(=O)OC(=O)CC#N 332.7, F-H in hydrogen fluoride, F 570.3; formed C-F in N#CCF 412.9, C-H in CC(=O)OC=O 408.9; ΔH 903.0 - 821.8 = 81.2 kJ/mol

CC(=O)OC(=O)CC(N)=O + hydrogen bromide, Br → NC(=O)CC(=O)Br + acetic acid, CC(=O)O; broken C-O in CC(=O)OC(=O)CC(N)=O 374.5, Br-H in hydrogen bromide, Br 364.7; formed C-Br in NC(=O)CC(=O)Br 286.9, O-H in acetic acid, CC(=O)O 457.3; ΔH 739.2 - 744.2 = -5.0 kJ/mol

CC(=O)OC(=O)CC=O + water, O → O=CCC(=O)OO + acetaldehyde, CC=O; broken O-C in CC(=O)OC(=O)CC=O 385.4, O-H in water, O 496.4; formed O-O in O=CCC(=O)OO 195.4, C-H in acetaldehyde, CC=O 372.9; ΔH 881.8 - 568.3 = 313.5 kJ/mol

CC(=O)OC(=O)CCC(=O)O + hydrogen chloride, Cl → O=C(O)Cl + CCC(=O)OC(C)=O; broken C-C in CC(=O)OC(=O)CCC(=O)O 396.1, Cl-H in hydrogen chloride, Cl 431.1; formed C-Cl in O=C(O)Cl 352.0, C-H in CCC(=O)OC(C)=O 426.6; ΔH 827.2 - 778.6 = 48.6 kJ/mol

CC(=O)OC(=O)CF + hydrogen chloride, Cl → CC(=O)OCl + O=CCF; broken O-C in CC(=O)OC(=O)CF 374.6, Cl-H in hydrogen chloride, Cl 431.1; formed O-Cl in CC(=O)OCl 196.7, C-H in O=CCF 376.6; ΔH 805.7 - 573.3 = 232.4 kJ/mol